Relaxed molecules: calculated positions (Å); atoms in the order of the SMILES, hydrogens last

**CC(=O)NC[C@H](Br)[C@H]1CO1**

20
CC(=O)NC[C@H](Br)[C@H]1CO1
C 2.38 -0.37 -1.70
C 1.14 0.45 -1.48
O 0.34 0.68 -2.37
N 0.98 0.94 -0.22
C -0.28 1.55 0.15
C -1.37 0.50 0.34
Br -3.06 1.40 0.70
C -1.10 -0.43 1.49
C -1.51 -1.82 1.44
O -0.14 -1.46 1.22
H 3.11 -0.26 -0.90
H 2.09 -1.42 -1.76
H 2.83 -0.09 -2.65
H 1.53 0.52 0.51
H -0.15 2.12 1.07
H -0.58 2.23 -0.65
H -1.51 -0.06 -0.58
H -0.98 0.05 2.45
H -1.69 -2.35 2.37
H -2.03 -2.19 0.57

Angles: C1–C2–O3 123°, C1–C2–N4 115°, O3–C2–N4 122°, C2–N4–C5 119°, N4–C5–C6 111°, C5–C6–Br7 109°, C5–C6–C8 113°, Br7–C6–C8 107°, C6–C8–C9 121°, C6–C8–O10 115°, C9–C8–O10 60°, C8–C9–O10 60°, C8–O10–C9 61°

C6 [C@H]: H17, Br7, C8 anticlockwise seen from C5

**CCC[C@](O)(CC(C)=O)OC**

27
CCC[C@](O)(CC(C)=O)OC
C -1.65 2.56 -0.49
C -1.98 1.40 0.44
C -1.57 0.02 -0.11
C -0.20 -0.46 0.35
O -0.28 -0.70 1.72
C 0.94 0.51 0.03
C 2.27 -0.11 0.42
C 3.28 -0.33 -0.66
O 2.47 -0.43 1.58
O 0.19 -1.64 -0.36
C -0.65 -2.76 -0.18
H -2.15 2.44 -1.45
H -1.97 3.51 -0.06
H -0.58 2.64 -0.69
H -1.52 1.54 1.42
H -3.06 1.39 0.60
H -1.59 0.02 -1.20
H -2.28 -0.73 0.24
H 0.62 -0.75 2.06
H 0.93 0.75 -1.03
H 0.80 1.42 0.61
H 3.50 0.62 -1.16
H 4.19 -0.75 -0.24
H 2.85 -1.00 -1.40
H -0.10 -3.62 -0.54
H -1.57 -2.67 -0.76
H -0.90 -2.90 0.87

Angles: C1–C2–C3 114°, C2–C3–C4 114°, C3–C4–O5 107°, C3–C4–C6 114°, C3–C4–O10 111°, O5–C4–C6 111°, O5–C4–O10 111°, C6–C4–O10 102°, C4–C6–C7 110°, C6–C7–C8 118°, C6–C7–O9 120°, C8–C7–O9 123°, C4–O10–C11 115°

**CC(=O)N1C=CC=CC1**

18
CC(=O)N1C=CC=CC1
C -0.05 0.27 -2.68
C 0.51 -0.55 -1.54
O 1.26 -1.50 -1.74
N 0.18 -0.20 -0.26
C -0.67 0.86 0.05
C -1.00 1.18 1.31
C -0.46 0.41 2.41
C 0.36 -0.62 2.17
C 0.77 -1.04 0.79
H -1.14 0.25 -2.68
H 0.32 -0.16 -3.60
H 0.27 1.31 -2.61
H -1.05 1.41 -0.80
H -1.66 2.02 1.48
H -0.73 0.67 3.42
H 0.76 -1.21 2.98
H 1.85 -1.02 0.69
H 0.48 -2.08 0.60

Angles: C1–C2–O3 122°, C1–C2–N4 119°, O3–C2–N4 120°, C2–N4–C5 123°, C2–N4–C9 115°, C5–N4–C9 121°, N4–C5–C6 123°, C5–C6–C7 120°, C6–C7–C8 120°, C7–C8–C9 123°, N4–C9–C8 113°